Isomers (computed, gas phase, 298.15 K):

C16H18N2S (±0.8 kcal/mol)

isomer,enthalpy above the lowest of these (kcal/mol)
C[C@H]1Cc2cc(Cc3cccc(S)c3)cc(NN)c21,49.1
C[C@H](c1ccc2ccnnc2c1)[C@]12CCCC[C@H]1S2,32.3
C(=C\[C@H]1CCCCCS1)/c1ccc2cncnc2c1,18.1
S[C@H]1CCCc2ccc(CCc3ccncn3)cc21,0.0

C11H8ClN (±0.6 kcal/mol)

isomer,enthalpy above the lowest of these (kcal/mol)
N#CCC1=C[C@H]1c1ccc(Cl)cc1,62.0
C=C(/C=C/Cl)c1ccc(C#N)cc1,29.3
Clc1ccncc1-c1ccccc1,3.5
Clc1ccc(-c2ccccc2)nc1,1.2
Clc1ccc(-c2ccccn2)cc1,0.2
Clc1cc(-c2ccccc2)ccn1,0.0

C11H20N2S (±0.6 kcal/mol)

isomer,enthalpy above the lowest of these (kcal/mol)
C#C[C@]1(C)CC(N)(N)[C@@H](C)CCCS1,35.6
C=C[C@H]1CCN[C@H]2SCCCNC[C@H]12,22.1
C1CC[C@H]2NCS[C@]23CCNC[C@H]3C1,0.7
C1CC[C@H]2S[C@H]3NCC[C@H]3NC[C@H]2C1,0.0

C10H18O2Si (±0.2 kcal/mol)

isomer,enthalpy above the lowest of these (kcal/mol)
C=CC[C@H]1C(=O)OC[C@H]1[Si](C)(C)C,2.8
C=CC[C@H]1C(=O)OC[C@@H]1[Si](C)(C)C,0.0

C12H16O2 (±0.2 kcal/mol)

isomer,enthalpy above the lowest of these (kcal/mol)
OC[C@H]1C[C@H](Cc2ccccc2)CO1,0.3
OC[C@H]1C[C@@H](Cc2ccccc2)CO1,0.0

C7H13NOS (±0.5 kcal/mol)

isomer,enthalpy above the lowest of these (kcal/mol)
CSC/C=C/C(=O)CCN,37.8
C1C[C@H]2NCSC[C@H]2CO1,35.2
C1CC[C@H]2SCN[C@@H]2OC1,34.4
C1CC[C@H]2NCO[C@H]2SC1,32.8
CC(=O)NC1(S)CCCC1,7.5
NC(=O)[C@@H]1CC[C@@H](S)CC1,0.0

C8H7F2NO (±0.5 kcal/mol)

isomer,enthalpy above the lowest of these (kcal/mol)
FC(F)c1ncccc1[C@H]1CO1,46.3
NC(=O)c1ccc(C(F)F)cc1,0.0

C7H13NO2 (±0.2 kcal/mol)

isomer,enthalpy above the lowest of these (kcal/mol)
CC[C@H]1C(=O)N[C@H]1CCO,1.2
CC[C@H]1C(=O)N[C@@H]1CCO,0.0